Computed conformers (gas phase, atoms numbered as in the SMILES, hydrogens last, ±0.004 eV):

COC(=O)c1cc(C=O)nc(C=O)c1:

| conformer | shape | relative energy (eV) |
| --- | --- | --- |
| 1 | C1-O2-C3-O4 0°; O2-C3-C5-C6 0°; C6-C7-C8-O9 0°; N10-C11-C12-O13 180° | 0.000 |
| 2 | C1-O2-C3-O4 0°; O2-C3-C5-C6 0°; C6-C7-C8-O9 0°; N10-C11-C12-O13 1° | 0.151 |
| 3 | C1-O2-C3-O4 0°; O2-C3-C5-C6 178°; C6-C7-C8-O9 -1°; N10-C11-C12-O13 0° | 0.173 |

C[S@@](=O)/C=C\C=N\[SiH3]:

| conformer | shape | relative energy (eV) |
| --- | --- | --- |
| 1 | C1-S2-C4-C5 -121°; C4-C5-C6-N7 177° | 0.000 |
| 2 | C1-S2-C4-C5 -124°; C4-C5-C6-N7 178° | 0.000 |
| 3 | C1-S2-C4-C5 93°; C4-C5-C6-N7 -18° | 0.009 |
| 4 | C1-S2-C4-C5 115°; C4-C5-C6-N7 -177° | 0.024 |

C[Si](C)(C)c1nc(B(O)O)nnc1F:

| conformer | shape | relative energy (eV) |
| --- | --- | --- |
| 1 | C1-Si2-C5-N6 121°; N6-C7-B8-O9 0°; C7-B8-O9-H24 0°; C7-B8-O10-H25 0° | 0.000 |
| 2 | C1-Si2-C5-N6 120°; N6-C7-B8-O9 179°; C7-B8-O9-H24 0°; C7-B8-O10-H25 -180°; hydrogen bond O9-H···N11 2.25 Å | 0.050 |
| 3 | C1-Si2-C5-N6 122°; N6-C7-B8-O9 180°; C7-B8-O9-H24 -180°; C7-B8-O10-H25 0°; hydrogen bond O10-H···N6 2.24 Å | 0.099 |

N[C@@H](O)/C=C/C(=O)Cc1ccccc1:

| conformer | shape | relative energy (eV) |
| --- | --- | --- |
| 1 | H15-N1-C2-O3 50°; N1-C2-O3-H18 65°; N1-C2-C4-C5 -136°; C4-C5-C6-O7 -2°; C5-C6-C8-C9 61° | 0.000 |
| 2 | H15-N1-C2-O3 159°; N1-C2-O3-H18 -38°; N1-C2-C4-C5 -115°; C4-C5-C6-O7 -4°; C5-C6-C8-C9 71° | 0.009 |
| 3 | H15-N1-C2-O3 62°; N1-C2-O3-H18 176°; N1-C2-C4-C5 126°; C4-C5-C6-O7 -179°; C5-C6-C8-C9 -78° | 0.018 |
| 4 | H15-N1-C2-O3 -71°; N1-C2-O3-H18 64°; N1-C2-C4-C5 -136°; C4-C5-C6-O7 1°; C5-C6-C8-C9 -61° | 0.021 |
| 5 | H15-N1-C2-O3 -164°; N1-C2-O3-H18 43°; N1-C2-C4-C5 -127°; C4-C5-C6-O7 -1°; C5-C6-C8-C9 58° | 0.033 |

CP(C)[C@@H](Cl)CC[C@@H]1CO1:

| conformer | shape | relative energy (eV) |
| --- | --- | --- |
| 1 | C1-P2-C4-Cl5 -51°; P2-C4-C6-C7 171°; C4-C6-C7-C8 -175°; C6-C7-C8-C9 142° | 0.000 |
| 2 | C1-P2-C4-Cl5 -51°; P2-C4-C6-C7 170°; C4-C6-C7-C8 -177°; C6-C7-C8-C9 -93° | 0.026 |
| 3 | C1-P2-C4-Cl5 -52°; P2-C4-C6-C7 63°; C4-C6-C7-C8 179°; C6-C7-C8-C9 142° | 0.028 |
| 4 | C1-P2-C4-Cl5 69°; P2-C4-C6-C7 178°; C4-C6-C7-C8 -175°; C6-C7-C8-C9 141° | 0.030 |
| 5 | C1-P2-C4-Cl5 67°; P2-C4-C6-C7 174°; C4-C6-C7-C8 -69°; C6-C7-C8-C9 144° | 0.034 |

CP(C)[C@@H](Cl)CC[C@H]1CO1:

| conformer | shape | relative energy (eV) |
| --- | --- | --- |
| 1 | C1-P2-C4-Cl5 -52°; P2-C4-C6-C7 176°; C4-C6-C7-C8 -54°; C6-C7-C8-C9 -133° | 0.000 |
| 2 | C1-P2-C4-Cl5 -52°; P2-C4-C6-C7 169°; C4-C6-C7-C8 -177°; C6-C7-C8-C9 -142° | 0.006 |
| 3 | C1-P2-C4-Cl5 -48°; P2-C4-C6-C7 67°; C4-C6-C7-C8 66°; C6-C7-C8-C9 -148° | 0.014 |
| 4 | C1-P2-C4-Cl5 67°; P2-C4-C6-C7 -179°; C4-C6-C7-C8 -53°; C6-C7-C8-C9 -129° | 0.024 |
| 5 | C1-P2-C4-Cl5 -53°; P2-C4-C6-C7 168°; C4-C6-C7-C8 -179°; C6-C7-C8-C9 92° | 0.028 |